Calculated enthalpies of homolysis (gas phase, 298.15 K, ±0.5 kcal/mol)

CCNC(=O)C(N)S(C)(=O)=O:

{"bond": "C-C", "radicals_formed": "[CH3] (methyl radical) + [CH2]NC(=O)C(N)S(C)(=O)=O", "enthalpy_of_homolysis_kcal_per_mol": 83.8}
{"bond": "C-N", "radicals_formed": "[CH2]C (ethyl radical) + CS(=O)(=O)C(N)C([NH])=O", "enthalpy_of_homolysis_kcal_per_mol": 99.3}
{"bond": "C-N", "radicals_formed": "CC[NH] + CS(=O)(=O)C(N)[C]=O", "enthalpy_of_homolysis_kcal_per_mol": 102.9}
{"bond": "C-C", "radicals_formed": "CCN[C]=O + CS(=O)(=O)[CH]N", "enthalpy_of_homolysis_kcal_per_mol": 79.7}
{"bond": "C-N", "radicals_formed": "CCNC(=O)[CH]S(C)(=O)=O + [NH2] (amino radical)", "enthalpy_of_homolysis_kcal_per_mol": 88.1}
{"bond": "C-S", "radicals_formed": "CCNC(=O)[CH]N + C[S](=O)=O", "enthalpy_of_homolysis_kcal_per_mol": 60.9}
{"bond": "C-S", "radicals_formed": "CCNC(=O)C(N)[S](=O)=O + [CH3] (methyl radical)", "enthalpy_of_homolysis_kcal_per_mol": 71.4}
{"bond": "C-H", "radicals_formed": "[CH2]CNC(=O)C(N)S(C)(=O)=O + [H] (hydrogen atom)", "enthalpy_of_homolysis_kcal_per_mol": 102.5}
{"bond": "C-H", "radicals_formed": "C[CH]NC(=O)C(N)S(C)(=O)=O + [H] (hydrogen atom)", "enthalpy_of_homolysis_kcal_per_mol": 92.7}
{"bond": "N-H", "radicals_formed": "CC[N]C(=O)C(N)S(C)(=O)=O + [H] (hydrogen atom)", "enthalpy_of_homolysis_kcal_per_mol": 109.9}
{"bond": "C-H", "radicals_formed": "CCNC(=O)[C](N)S(C)(=O)=O + [H] (hydrogen atom)", "enthalpy_of_homolysis_kcal_per_mol": 81.0}
{"bond": "N-H", "radicals_formed": "CCNC(=O)C([NH])S(C)(=O)=O + [H] (hydrogen atom)", "enthalpy_of_homolysis_kcal_per_mol": 102.2}
{"bond": "C-H", "radicals_formed": "[CH2]S(=O)(=O)C(N)C(=O)NCC + [H] (hydrogen atom)", "enthalpy_of_homolysis_kcal_per_mol": 104.3}

CS(=O)(=O)CF:

{"bond": "C-S", "radicals_formed": "[CH3] (methyl radical) + O=[S](=O)CF", "enthalpy_of_homolysis_kcal_per_mol": 73.1}
{"bond": "C-S", "radicals_formed": "C[S](=O)=O + [CH2]F", "enthalpy_of_homolysis_kcal_per_mol": 67.5}
{"bond": "C-F", "radicals_formed": "[CH2]S(C)(=O)=O + [F] (fluorine atom)", "enthalpy_of_homolysis_kcal_per_mol": 109.1}
{"bond": "C-H", "radicals_formed": "[CH2]S(=O)(=O)CF + [H] (hydrogen atom)", "enthalpy_of_homolysis_kcal_per_mol": 105.2}
{"bond": "C-H", "radicals_formed": "CS(=O)(=O)[CH]F + [H] (hydrogen atom)", "enthalpy_of_homolysis_kcal_per_mol": 100.8}

N#Cc1ccc(C2CC2)cc1 ((4-cyanophenyl)cyclopropane):

{"bond": "C-C", "radicals_formed": "[C]#N + [c]1ccc(C2CC2)cc1", "enthalpy_of_homolysis_kcal_per_mol": 134.9}
{"bond": "C-C", "radicals_formed": "N#Cc1cc[c]cc1 + [CH]1CC1", "enthalpy_of_homolysis_kcal_per_mol": 113.7}
{"bond": "C-H", "radicals_formed": "N#Cc1[c]cc(C2CC2)cc1 + [H] (hydrogen atom)", "enthalpy_of_homolysis_kcal_per_mol": 114.3}
{"bond": "C-H", "radicals_formed": "N#Cc1c[c]c(C2CC2)cc1 + [H] (hydrogen atom)", "enthalpy_of_homolysis_kcal_per_mol": 112.7}
{"bond": "C-H", "radicals_formed": "N#Cc1ccc([C]2CC2)cc1 + [H] (hydrogen atom)", "enthalpy_of_homolysis_kcal_per_mol": 96.9}
{"bond": "C-H", "radicals_formed": "N#Cc1ccc(C2[CH]C2)cc1 + [H] (hydrogen atom)", "enthalpy_of_homolysis_kcal_per_mol": 108.5}

C#Cc1cccc2cc[nH]c12:

{"bond": "C-C", "radicals_formed": "[C]#C + [c]1cccc2cc[nH]c12", "enthalpy_of_homolysis_kcal_per_mol": 142.4}
{"bond": "C-H", "radicals_formed": "[C]#Cc1cccc2cc[nH]c12 + [H] (hydrogen atom)", "enthalpy_of_homolysis_kcal_per_mol": 126.2}
{"bond": "C-H", "radicals_formed": "C#Cc1[c]ccc2cc[nH]c12 + [H] (hydrogen atom)", "enthalpy_of_homolysis_kcal_per_mol": 114.3}
{"bond": "C-H", "radicals_formed": "C#Cc1c[c]cc2cc[nH]c12 + [H] (hydrogen atom)", "enthalpy_of_homolysis_kcal_per_mol": 113.2}
{"bond": "C-H", "radicals_formed": "C#Cc1cc[c]c2cc[nH]c12 + [H] (hydrogen atom)", "enthalpy_of_homolysis_kcal_per_mol": 113.2}
{"bond": "C-H", "radicals_formed": "C#Cc1cccc2[c]c[nH]c12 + [H] (hydrogen atom)", "enthalpy_of_homolysis_kcal_per_mol": 120.0}
{"bond": "C-H", "radicals_formed": "C#Cc1cccc2c[c][nH]c12 + [H] (hydrogen atom)", "enthalpy_of_homolysis_kcal_per_mol": 119.3}
{"bond": "N-H", "radicals_formed": "C#Cc1cccc2c1[N]C=C2 + [H] (hydrogen atom)", "enthalpy_of_homolysis_kcal_per_mol": 95.3}